Computed positions (bohr), relaxed positions (bohr), forces (hartree/bohr, ±0.00018) and work on the way back, half of force times distance (hartree), distorted molecules. Atoms in the order of the SMILES, hydrogens last

# COc1cccc(CB(O)O)c1

{"atoms": ["C", "O", "C", "C", "C", "C", "C", "C", "B", "O", "O", "C", "H", "H", "H", "H", "H", "H", "H", "H", "H", "H", "H"],
 "positions": [[3.136, -5.198, 1.59], [1.446, -5.347, -0.338], [0.27, -3.204, -0.979], [-1.898, -3.29, -2.975], [-2.921, -1.327, -3.693], [-2.273, 0.81, -2.792], [-0.194, 1.339, -1.255], [0.585, 4.108, -0.121], [-0.579, 4.433, 2.533], [-2.229, 2.799, 3.952], [-0.241, 7.032, 3.311], [0.903, -0.59, -0.195], [2.715, -4.061, 3.334], [4.856, -4.057, 0.539], [4.358, -7.174, 2.003], [-2.135, -5.181, -3.473], [-4.615, -1.835, -5.113], [-3.241, 2.897, -3.714], [2.912, 4.193, 0.124], [-0.056, 5.289, -1.373], [-2.483, 1.187, 2.807], [-0.9, 7.396, 5.141], [2.545, -0.389, 0.9]],
 "relaxed_positions": [[3.433, -5.121, 1.4], [1.385, -5.334, -0.305], [0.273, -3.151, -1.072], [-1.718, -3.421, -2.784], [-2.948, -1.292, -3.669], [-2.222, 1.114, -2.874], [-0.241, 1.401, -1.173], [0.493, 3.961, -0.187], [-0.686, 4.597, 2.487], [-2.131, 2.934, 3.825], [-0.227, 6.914, 3.505], [1.001, -0.757, -0.264], [2.841, -4.251, 3.175], [4.974, -4.023, 0.581], [4.071, -7.035, 1.758], [-2.251, -5.3, -3.384], [-4.484, -1.499, -4.998], [-3.194, 2.764, -3.584], [2.545, 4.116, -0.031], [-0.081, 5.433, -1.515], [-2.353, 1.364, 2.942], [-1.028, 7.104, 5.122], [2.543, -0.52, 1.052]],
 "forces": [[0.1306, 0.0057, -0.0032], [-0.0439, -0.0161, -0.0047], [-0.0529, 0.071, -0.0475], [0.1724, -0.1686, 0.1372], [-0.1586, 0.0071, -0.1272], [0.0029, 0.2374, -0.0057], [-0.0399, 0.0849, -0.0029], [0.0723, -0.1332, 0.0379], [-0.0409, 0.0446, 0.0408], [0.0312, -0.0223, -0.0674], [-0.0234, -0.0355, 0.059], [0.0427, -0.1463, 0.0119], [-0.0088, -0.0186, -0.0172], [-0.0293, -0.0183, 0.0359], [-0.0519, 0.0487, -0.009], [-0.0163, -0.0246, -0.0172], [0.0368, 0.0317, 0.0293], [0.0237, -0.0673, 0.0285], [-0.0623, -0.0007, -0.0122], [-0.0286, 0.0797, -0.0652], [0.0089, 0.0507, 0.0395], [0.0184, -0.0151, -0.0604], [0.017, 0.0052, 0.0197]],
 "work": [[0.0199], [0.0012], [0.004], [0.0397], [0.0007], [0.0364], [0.0035], [0.0052], [0.0049], [0.0043], [0.0077], [0.0139], [0.0026], [-0.0013], [0.0119], [0.0016], [0.0094], [0.0069], [0.0124], [0.0107], [0.0077], [0.0016], [0.0011]]}

Sum of the work: 0.2061 hartree. Energy above the relaxed shape: 0.2131 hartree

# N=C(CC(F)(F)F)c1ccc(F)cc1

{"atoms": ["N", "C", "C", "C", "F", "F", "F", "C", "C", "C", "C", "F", "C", "C", "H", "H", "H", "H", "H", "H", "H"],
 "positions": [[-1.295, 4.271, -0.587], [-0.469, 2.25, -1.186], [1.022, 1.674, -3.568], [4.004, 2.066, -3.223], [5.256, 1.782, -5.434], [4.122, 4.659, -2.706], [4.944, 1.12, -1.364], [-1.045, 0.052, 0.58], [0.246, -2.317, 0.367], [-0.251, -4.403, 2.243], [-2.019, -3.693, 4.062], [-2.704, -5.746, 5.71], [-3.466, -1.54, 4.271], [-2.819, 0.355, 2.469], [-0.873, 5.495, -2.221], [0.384, 2.618, -5.193], [1.135, -0.497, -4.106], [1.801, -2.662, -0.837], [0.592, -5.975, 2.151], [-4.779, -1.278, 5.613], [-3.855, 2.079, 2.514]],
 "relaxed_positions": [[-1.375, 4.242, -0.752], [-0.46, 2.056, -1.199], [1.123, 1.52, -3.53], [3.866, 2.221, -3.188], [5.188, 1.688, -5.278], [4.152, 4.687, -2.729], [4.944, 0.969, -1.279], [-0.992, -0.026, 0.601], [0.263, -2.342, 0.496], [-0.272, -4.249, 2.223], [-2.085, -3.803, 4.047], [-2.621, -5.632, 5.714], [-3.372, -1.528, 4.212], [-2.81, 0.355, 2.484], [-0.887, 5.49, -2.132], [0.419, 2.647, -5.1], [1.056, -0.454, -4.089], [1.708, -2.687, -0.903], [0.698, -6.042, 2.169], [-4.776, -1.265, 5.668], [-3.769, 2.154, 2.562]],
 "forces": [[-0.0291, 0.1408, -0.0329], [0.0353, -0.1346, -0.0125], [0.0562, -0.0848, 0.0075], [-0.1, 0.1209, -0.0834], [-0.0025, -0.0143, 0.0223], [0.0094, -0.0005, -0.0113], [0.0562, -0.0755, 0.0753], [0.0328, -0.0313, -0.0143], [-0.0257, -0.0263, 0.0652], [-0.0703, 0.2031, -0.03], [-0.015, -0.0726, 0.0207], [0.0119, 0.0355, -0.0192], [0.074, 0.013, -0.0767], [-0.021, -0.0156, 0.0233], [-0.0108, -0.015, 0.0472], [-0.0047, 0.0182, -0.0177], [-0.0194, 0.0407, 0.0114], [0.0083, 0.0006, -0.0172], [0.0625, -0.1207, -0.0033], [-0.0441, 0.0064, 0.0446], [-0.004, 0.012, 0.001]],
 "work": [[0.0018], [0.0133], [0.0095], [0.0148], [0.0025], [0.0003], [0.0089], [0.0019], [0.0043], [0.0167], [0.0043], [0.0025], [0.0058], [0.0001], [0.0022], [-0.0006], [0.0017], [0.0002], [0.0073], [0.0012], [0.0003]]}

Sum of the work: 0.0991 hartree. Energy above the relaxed shape: 0.0975 hartree

# C=C(C)/C=C/[C@H](C=O)C(N)=O

{"atoms": ["C", "C", "C", "C", "C", "C", "C", "O", "C", "N", "O", "H", "H", "H", "H", "H", "H", "H", "H", "H", "H", "H"],
 "positions": [[-5.983, -1.115, -1.357], [-3.678, -0.118, -1.692], [-2.891, 1.04, -4.157], [-1.873, -0.138, 0.398], [0.484, 0.78, 0.29], [2.277, 0.708, 2.471], [3.846, 3.111, 2.664], [3.514, 4.922, 1.323], [4.13, -1.523, 2.545], [3.852, -3.271, 0.702], [5.751, -1.64, 4.171], [-7.368, -1.121, -2.859], [-6.526, -1.937, 0.433], [-2.351, 3.013, -3.899], [-4.423, 0.953, -5.52], [-1.39, 0.138, -4.884], [-2.544, -0.955, 2.156], [1.181, 1.647, -1.426], [1.246, 0.556, 4.258], [5.324, 3.069, 4.121], [4.944, -4.818, 0.776], [2.345, -3.225, -0.447]],
 "relaxed_positions": [[-5.983, -1.115, -1.357], [-3.678, -0.118, -1.692], [-2.891, 1.04, -4.157], [-1.873, -0.138, 0.398], [0.484, 0.78, 0.29], [2.277, 0.708, 2.471], [3.846, 3.111, 2.664], [3.514, 4.922, 1.323], [4.13, -1.523, 2.545], [3.852, -3.271, 0.702], [5.751, -1.64, 4.171], [-7.368, -1.121, -2.859], [-6.526, -1.937, 0.433], [-2.351, 3.013, -3.899], [-4.423, 0.953, -5.52], [-1.259, 0.06, -4.948], [-2.544, -0.955, 2.156], [1.181, 1.647, -1.426], [1.246, 0.556, 4.258], [5.324, 3.069, 4.121], [4.944, -4.818, 0.776], [2.345, -3.225, -0.447]],
 "forces": [[-0.0004, -0.0002, -0.0001], [-0.0012, 0.001, 0.0001], [-0.0531, 0.0326, 0.0263], [-0.0001, -0.0001, -0.0003], [0.0001, -0.0001, 0.0005], [-0.0001, -0.0007, -0.0003], [-0.0003, 0.0005, -0.0002], [0.0002, -0.0001, 0.0001], [0.0011, -0.0001, 0.0009], [-0.0006, 0.0006, 0.0002], [-0.001, 0.0001, -0.0011], [0.0003, 0.0001, 0.0002], [-0.0001, -0.0002, 0.0002], [-0.0014, 0.0005, 0.0005], [-0.0013, 0.0007, 0.0004], [0.057, -0.0343, -0.0275], [-0.0001, -0.0001, 0.0003], [0.0002, 0.0003, -0.0004], [0.0, 0.0001, 0.0], [0.0002, -0.0001, 0.0001], [0.0003, -0.0003, 0.0], [0.0002, -0.0001, 0.0001]],
 "work": [[0.0], [0.0], [0.0], [0.0], [0.0], [0.0], [0.0], [0.0], [0.0], [0.0], [0.0], [0.0], [0.0], [0.0], [0.0], [0.006], [0.0], [0.0], [0.0], [0.0], [0.0], [0.0]]}

Sum of the work: 0.0060 hartree. Energy above the relaxed shape: 0.0055 hartree

# C[C@H](CCCc1ccccc1)OP(=O)(O)O

{"atoms": ["C", "C", "C", "C", "C", "C", "C", "C", "C", "C", "C", "O", "P", "O", "O", "O", "H", "H", "H", "H", "H", "H", "H", "H", "H", "H", "H", "H", "H", "H", "H", "H", "H"],
 "positions": [[-2.066, 5.91, 0.584], [-1.388, 3.16, 0.929], [-3.018, 1.366, -0.61], [-2.434, 1.377, -3.436], [0.328, 0.763, -4.085], [1.315, -1.554, -2.757], [0.155, -3.904, -3.102], [0.994, -6.026, -1.807], [3.025, -5.842, -0.142], [4.211, -3.522, 0.203], [3.352, -1.396, -1.096], [-1.734, 2.593, 3.591], [0.571, 0.917, 4.881], [2.912, 1.489, 4.595], [-0.843, 0.983, 7.685], [-0.384, -1.955, 4.054], [-0.833, 7.102, 1.718], [-1.869, 6.454, -1.392], [-4.016, 6.228, 1.163], [0.607, 2.882, 0.49], [-2.75, -0.539, 0.127], [-4.999, 1.855, -0.302], [-3.662, -0.011, -4.34], [-2.916, 3.2, -4.274], [0.481, 0.511, -6.127], [1.54, 2.363, -3.61], [-1.431, -4.067, -4.383], [0.065, -7.823, -2.088], [3.678, -7.49, 0.872], [5.784, -3.345, 1.495], [4.263, 0.405, -0.769], [0.439, 0.616, 8.916], [0.934, -2.625, 2.978]],
 "relaxed_positions": [[-2.066, 5.91, 0.584], [-1.388, 3.16, 0.929], [-3.018, 1.366, -0.61], [-2.434, 1.377, -3.436], [0.328, 0.763, -4.085], [1.315, -1.554, -2.757], [0.155, -3.904, -3.102], [0.994, -6.026, -1.807], [3.025, -5.842, -0.142], [4.211, -3.522, 0.203], [3.352, -1.396, -1.096], [-1.734, 2.593, 3.591], [0.252, 0.839, 4.921], [2.912, 1.489, 4.595], [-0.843, 0.983, 7.685], [-0.384, -1.955, 4.054], [-0.833, 7.102, 1.718], [-1.869, 6.454, -1.392], [-4.016, 6.228, 1.163], [0.607, 2.882, 0.49], [-2.75, -0.539, 0.127], [-4.999, 1.855, -0.302], [-3.662, -0.011, -4.34], [-2.916, 3.2, -4.274], [0.481, 0.511, -6.127], [1.54, 2.363, -3.61], [-1.431, -4.067, -4.383], [0.065, -7.823, -2.088], [3.678, -7.49, 0.872], [5.784, -3.345, 1.495], [4.263, 0.405, -0.769], [0.439, 0.616, 8.916], [0.934, -2.625, 2.978]],
 "forces": [[0.0006, 0.0005, -0.0025], [-0.0024, 0.0002, 0.0058], [0.0011, -0.0003, -0.0009], [-0.0006, 0.0, -0.0001], [0.0001, 0.0005, -0.0003], [-0.0004, 0.0, -0.0002], [0.0005, 0.0001, 0.0002], [0.0004, 0.0005, 0.0], [0.0005, -0.0001, 0.0], [0.0001, -0.0002, -0.0001], [-0.0002, -0.0007, 0.0003], [0.0424, -0.0125, 0.0078], [-0.4636, -0.1058, 0.0613], [0.3582, 0.0882, -0.0437], [0.0361, 0.0037, -0.0321], [0.0312, 0.032, 0.0037], [-0.0002, 0.0001, 0.0001], [-0.0002, 0.0006, -0.0003], [0.0004, -0.0003, 0.0002], [0.0005, 0.0005, -0.003], [-0.0001, 0.0004, 0.0006], [0.0002, 0.0, 0.0002], [-0.0001, -0.0001, -0.0003], [0.0002, -0.0001, -0.0001], [0.0, -0.0002, 0.0], [-0.0001, -0.0001, 0.0], [-0.0001, 0.0002, 0.0], [-0.0001, -0.0001, 0.0], [-0.0001, 0.0, 0.0], [0.0002, -0.0003, -0.0002], [0.0002, 0.0003, -0.0007], [-0.0019, -0.0005, 0.006], [-0.0028, -0.0066, -0.0019]],
 "work": [[0.0], [0.0], [0.0], [0.0], [0.0], [0.0], [0.0], [0.0], [0.0], [0.0], [0.0], [0.0], [0.0793], [0.0], [0.0], [0.0], [0.0], [0.0], [0.0], [0.0], [0.0], [0.0], [0.0], [0.0], [0.0], [0.0], [0.0], [0.0], [0.0], [0.0], [0.0], [0.0], [0.0]]}

Sum of the work: 0.0793 hartree. Energy above the relaxed shape: 0.0691 hartree